Enthalpies of isomers, calculated (isolated molecules, 298.15 K)

C18H30N2O2S (±0.04 eV)

{"isomer": "CC(=O)[C@H]1CCCS[C@H]2[C@@H]1[C@@H]1OCCCC[C@H]1CN2CN1CC1", "enthalpy_above_the_lowest_of_these_ev": 2.957}
{"isomer": "O=C(O[C@]12CCCC[C@H]1NCSC2)[C@@H]1CC[C@H]2NCCC[C@@H]2C1", "enthalpy_above_the_lowest_of_these_ev": 0.517}
{"isomer": "O=C(O[C@H]1CCC[C@H]2CCSC[C@H]21)N1CCC[C@H]2CCCN[C@H]21", "enthalpy_above_the_lowest_of_these_ev": 0.000}

C10H14O3 (±0.02 eV)

{"isomer": "C=C[C@H](O/C=C\\CC(C)=O)[C@@H]1CO1", "enthalpy_above_the_lowest_of_these_ev": 1.666}
{"isomer": "C=CC(C=C)OC/C=C/CC(=O)O", "enthalpy_above_the_lowest_of_these_ev": 0.564}
{"isomer": "C=C(C)[C@H](O)/C=C/C(=O)CC(C)=O", "enthalpy_above_the_lowest_of_these_ev": 0.025}
{"isomer": "CC(=O)OC/C=C/C(=O)CC1CC1", "enthalpy_above_the_lowest_of_these_ev": 0.000}

C8H14O2Si (±0.009 eV)

{"isomer": "O=C(/C=C\\C1CCC1)OC[SiH3]", "enthalpy_above_the_lowest_of_these_ev": 0.078}
{"isomer": "O=C(/C=C/C1CCC1)OC[SiH3]", "enthalpy_above_the_lowest_of_these_ev": 0.000}

C7H6N2O (±0.02 eV)

{"isomer": "C#CCc1cc(C=O)n[nH]1", "enthalpy_above_the_lowest_of_these_ev": 1.803}
{"isomer": "C#CCc1nccc(O)n1", "enthalpy_above_the_lowest_of_these_ev": 0.859}
{"isomer": "C#CCc1ccnc(O)n1", "enthalpy_above_the_lowest_of_these_ev": 0.812}
{"isomer": "c1coc(-c2ccn[nH]2)c1", "enthalpy_above_the_lowest_of_these_ev": 0.477}
{"isomer": "C#Cc1ccc(C(N)=O)[nH]1", "enthalpy_above_the_lowest_of_these_ev": 0.420}
{"isomer": "c1coc(-c2cnc[nH]2)c1", "enthalpy_above_the_lowest_of_these_ev": 0.000}

C17H32N4O2S (±0.015 eV)

{"isomer": "CN([C@H]1CCCNC1)[C@H]1O[C@H](NC2CCC2)[C@@H](C=O)C[C@H]1SCN", "enthalpy_above_the_lowest_of_these_ev": 0.293}
{"isomer": "CN([C@H]1CCCNC1)[C@H]1O[C@@H](NC2CCC2)[C@@H](C=O)C[C@H]1SCN", "enthalpy_above_the_lowest_of_these_ev": 0.288}
{"isomer": "CN([C@H]1CCCNC1)[C@H]1O[C@H](NC2CCC2)[C@H](C=O)C[C@@H]1SCN", "enthalpy_above_the_lowest_of_these_ev": 0.202}
{"isomer": "CN([C@H]1CCCNC1)[C@@H]1O[C@H](NC2CCC2)[C@H](C=O)C[C@H]1SCN", "enthalpy_above_the_lowest_of_these_ev": 0.000}

C15H26O (±0.011 eV)

{"isomer": "C1CC(OC[C@H]2CCCC[C@H]3CCC[C@H]32)C1", "enthalpy_above_the_lowest_of_these_ev": 0.170}
{"isomer": "C1CC(OC[C@H]2CCCC[C@@H]3CCC[C@H]32)C1", "enthalpy_above_the_lowest_of_these_ev": 0.054}
{"isomer": "C1CC(OC[C@H]2CCCC[C@@H]3CCC[C@@H]32)C1", "enthalpy_above_the_lowest_of_these_ev": 0.038}
{"isomer": "C1CC(OC[C@H]2CCCC[C@H]3CCC[C@@H]32)C1", "enthalpy_above_the_lowest_of_these_ev": 0.000}